## Geometry, calculated (isolated molecules, Å, at the energy minimum)

### C1CN[C@@H]2CCC[C@H]3CCC[C@@]32OC1, C12H21NO

Rotational constants (GHz): 0.947, 0.734, 0.544

35
C12H21NO
H 0.39 3.21 0.47
H 1.79 -1.41 -0.35
C 1.85 0.03 -2.01
H -2.23 0.56 -1.35
C -2.46 -1.41 -0.42
C 1.04 0.47 2.55
H -0.17 -1.62 -1.55
C 0.19 0.01 -0.27
H 2.49 -0.69 -2.51
H -3.31 -0.95 0.08
O 0.00 1.43 -0.33
H -1.87 -2.13 1.54
C 0.71 2.18 0.64
C 0.47 1.82 2.11
C 0.43 0.07 -2.64
H -2.36 -0.76 -2.50
H 2.33 1.00 -2.09
H 2.07 0.40 2.20
N 0.30 -0.73 2.11
H -0.59 1.90 2.35
C -1.94 -0.47 -1.54
H -1.31 0.27 1.17
C -0.57 -0.52 0.96
C -1.38 -1.75 0.63
H -2.83 -2.34 -0.86
H -0.26 -1.07 2.88
H 0.99 2.59 2.69
C -0.43 -0.56 -1.55
H 2.36 0.17 0.13
C 1.65 -0.34 -0.52
H -0.73 -2.55 0.28
H 0.38 -0.49 -3.58
H 0.12 1.09 -2.83
H 1.08 0.44 3.64
H 1.79 2.14 0.44

### C1CN[C@@H]2CCC[C@H]3CCC[C@]32OC1, C12H21NO

Rotational constants (GHz): 1.027, 0.701, 0.502

35
C12H21NO
C -0.87 -1.29 0.21
H 0.61 -3.04 -1.92
N -0.51 1.89 0.83
H -2.84 -1.83 -0.43
H 0.48 -0.72 -2.23
H -3.37 0.34 -1.55
C 2.15 0.57 1.15
C 0.63 2.59 1.41
C -2.04 -1.17 -0.76
H 0.63 1.67 -0.87
H -1.07 0.83 -2.34
H 1.84 -2.89 -0.69
H 1.35 1.28 2.97
C -0.17 -2.66 0.10
C 0.88 -2.49 -1.02
H 1.06 3.21 0.62
C 0.27 -0.31 -0.11
H 0.31 -2.90 1.04
H 2.01 -0.63 -1.38
H 3.00 0.05 1.60
H -0.89 -3.45 -0.12
C -1.39 1.16 -1.34
H -1.22 -1.10 1.23
H -1.71 2.20 -1.43
O 1.12 -0.39 1.04
H 2.58 2.34 2.28
H 2.47 0.92 0.16
C -2.52 0.27 -0.86
H -2.87 0.62 0.11
H -1.73 -1.52 -1.75
C 0.98 -0.98 -1.29
H -0.93 1.28 1.52
C -0.19 1.13 -0.39
H 0.24 3.28 2.17
C 1.71 1.72 2.04

### O=C(N[C@@H]1CCC[C@@H](C(=O)O)C1)c1ccncn1, C12H15N3O3

Rotational constants (GHz): 0.792, 0.206, 0.181

33
C12H15N3O3
C 0.45 -2.04 0.02
H -1.45 1.13 -2.56
H 1.67 1.26 -0.06
H 2.47 1.97 -1.45
H 0.70 3.48 -0.56
C 0.89 -4.08 3.14
N -0.11 -0.84 -0.18
H 1.27 -5.03 3.49
O 0.95 -2.74 -0.85
H -0.82 1.80 0.36
C 0.43 -2.49 1.46
H -2.57 4.67 0.02
H -2.23 0.39 -1.17
N 0.36 -3.27 4.07
H -0.46 -1.05 -2.20
H 1.07 0.62 -2.99
N -0.10 -1.67 2.37
H 1.91 -0.44 -1.87
O -2.79 3.20 -1.70
C -0.20 -0.25 -1.51
H -0.48 -0.38 0.63
O -1.89 4.00 0.19
H 0.33 2.97 -2.20
C -1.29 0.81 -1.53
C -0.91 2.04 -0.71
C -0.10 -2.11 3.63
C 0.44 2.62 -1.17
C 1.15 0.34 -1.94
C -1.97 3.11 -0.82
C 1.52 1.56 -1.10
H 1.37 -4.37 1.04
H -0.53 -1.45 4.37
C 0.94 -3.73 1.80

### CSCCCCC=[N+]=[N-], C6H12N2S

Rotational constants (GHz): 2.113, 0.665, 0.581

21
C6H12N2S
H -1.59 -0.44 0.25
N 2.80 -1.82 1.44
C 0.37 -1.99 1.39
H 0.01 -0.28 -3.80
C -0.44 1.83 -0.78
C -0.45 -0.90 2.02
H 0.71 -0.55 -2.20
H 0.83 0.24 -0.09
H -1.71 0.77 1.51
H 0.59 1.53 1.07
H -0.04 -2.82 0.85
C 0.08 0.91 0.32
H 1.06 0.95 -3.09
H 0.16 -0.38 2.76
S -1.17 0.98 -2.20
H 0.35 2.48 -1.14
C 0.30 0.20 -2.88
N 1.66 -1.91 1.41
H -1.28 -1.36 2.57
H -1.24 2.47 -0.39
C -1.01 0.10 1.00

### CN(C)CN[C@@H]1NC[C@@H](S)C[C@@H]1C(F)(F)F, C9H18F3N3S

Rotational constants (GHz): 0.598, 0.302, 0.229

34
C9H18F3N3S
H 1.72 -2.80 -2.26
H 2.70 -0.83 1.28
C -2.07 0.69 1.46
H 1.78 0.93 0.32
C -2.96 0.78 0.23
H 1.30 -0.59 -2.12
H -4.95 1.03 1.49
H -0.93 1.24 -1.59
C 2.47 -2.70 -1.47
C 3.03 -1.57 0.54
H -3.05 1.81 -0.10
N -0.98 0.31 -1.20
H -0.16 -0.80 0.31
C 1.89 -0.40 -1.22
H 3.44 -2.47 -1.95
N 2.06 -1.68 -0.53
H -0.01 0.81 2.04
C -0.12 0.24 -0.03
H 2.86 0.01 -1.53
H -2.07 -0.35 1.81
F -1.07 3.23 2.01
S -4.63 0.13 0.56
H 3.12 -2.53 1.05
H 4.03 -1.27 0.17
C -0.61 1.07 1.17
C -0.42 2.57 1.03
F 0.87 2.93 1.13
H 2.56 -3.66 -0.96
N 1.22 0.61 -0.45
H -2.47 1.30 2.27
F -0.88 3.07 -0.13
C -2.36 -0.05 -0.90
H -2.38 -1.11 -0.62
H -2.95 0.05 -1.81

### CN(C)CN[C@@H]1NC[C@@H](S)C[C@H]1C(F)(F)F, C9H18F3N3S

Rotational constants (GHz): 0.520, 0.321, 0.218

34
C9H18F3N3S
C -1.95 -2.18 1.48
N -0.84 0.61 -0.19
H -1.59 4.48 -1.71
H 0.56 -2.86 1.37
F 3.22 0.00 -1.02
H -1.83 2.44 -0.09
C 0.41 -1.77 1.32
F 2.35 -1.55 -2.23
H -0.47 -2.69 3.65
H -2.10 -1.96 0.42
H 1.27 2.06 -3.03
H -2.86 -1.91 2.01
H -1.17 0.33 0.73
C 2.37 -0.23 -2.02
H -1.61 -1.36 3.94
N -0.84 -1.40 2.00
H 0.12 -1.03 3.82
H 1.21 0.49 0.38
N 0.52 -1.38 -0.06
H -1.79 -3.26 1.60
C -0.69 -1.64 3.43
H 1.71 2.33 -1.35
C -0.40 2.43 -1.71
H 0.31 -0.15 -2.45
H -0.13 -1.88 -0.66
H 1.23 -1.30 1.86
C 0.50 0.03 -0.33
C 0.98 1.85 -2.00
S -0.30 4.23 -1.95
C 0.99 0.34 -1.75
H -0.13 2.54 0.41
F 2.91 0.31 -3.13
C -0.83 2.06 -0.30
H -1.12 2.02 -2.42